**Electron affinities of radicals (calculated, isolated molecules, 298.15 K, machine-learned potential, ±0.5 kcal/mol)**

{"radical": "[NH]C(=O)c1ncn[nH]1", "anion": "[NH-]C(=O)c1ncn[nH]1", "electron_affinity_kcal_per_mol": 81.1}
{"radical": "[O]C(=O)CC=CC1CC1", "anion": "O=C([O-])CC=CC1CC1", "electron_affinity_kcal_per_mol": 79.8}
{"radical": "O=C(O)[CH]C=CC1CC1", "anion": "O=C(O)[CH-]C=CC1CC1", "electron_affinity_kcal_per_mol": 39.4}
{"radical": "[C]#CC1CCCC1SC", "anion": "[C-]#CC1CCCC1SC", "electron_affinity_kcal_per_mol": 71.3}
{"radical": "CS[CH]C(=O)OCBr", "anion": "CS[CH-]C(=O)OCBr", "electron_affinity_kcal_per_mol": 51.8}
{"radical": "[O]N=Cc1cnon1", "anion": "[O-]N=Cc1cnon1", "electron_affinity_kcal_per_mol": 57.7}
{"radical": "N#C[CH]SCC(F)(F)F", "anion": "N#C[CH-]SCC(F)(F)F", "electron_affinity_kcal_per_mol": 52.0}
{"radical": "[CH2]C(=O)NC(=O)C=O", "anion": "[CH2-]C(=O)NC(=O)C=O", "electron_affinity_kcal_per_mol": 54.8}
{"radical": "CC(=O)[N]C(=O)C=O", "anion": "CC(=O)[N-]C(=O)C=O", "electron_affinity_kcal_per_mol": 92.9}
{"radical": "[C]#CC1CN1C=O", "anion": "[C-]#CC1CN1C=O", "electron_affinity_kcal_per_mol": 81.0}
{"radical": "FC(F)(F)CC#CC[S]", "anion": "FC(F)(F)CC#CC[S-]", "electron_affinity_kcal_per_mol": 56.2}